**Calculated conformers (isolated molecules, atoms numbered as in the SMILES, hydrogens last, machine-learned potential, ±0.1 kcal/mol)**

O=C(COc1ccccc1)[C@@H]1CO1:

conformer: shape | energy above the lowest (kcal/mol)
- 1: O1-C2-C3-O4 -153°; C2-C3-O4-C5 68°; C3-O4-C5-C6 4°; O1-C2-C11-C12 50° | 0.00
- 2: O1-C2-C3-O4 5°; C2-C3-O4-C5 76°; C3-O4-C5-C6 -2°; O1-C2-C11-C12 -125° | 0.26
- 3: O1-C2-C3-O4 9°; C2-C3-O4-C5 -78°; C3-O4-C5-C6 1°; O1-C2-C11-C12 -122° | 0.45
- 4: O1-C2-C3-O4 -165°; C2-C3-O4-C5 -179°; C3-O4-C5-C6 -180°; O1-C2-C11-C12 42° | 1.12

O=C(COc1ccccc1)[N+](=O)[O-]:

- 1: O1-C2-C3-O4 0°; C2-C3-O4-C5 77°; C3-O4-C5-C6 -1°; O1-C2-N11-O12 178° | 0.00
- 2: O1-C2-C3-O4 0°; C2-C3-O4-C5 180°; C3-O4-C5-C6 -180°; O1-C2-N11-O12 180° | 0.22
- 3: O1-C2-C3-O4 146°; C2-C3-O4-C5 -73°; C3-O4-C5-C6 -179°; O1-C2-N11-O12 -60° | 0.93
- 4: O1-C2-C3-O4 -1°; C2-C3-O4-C5 75°; C3-O4-C5-C6 -130°; O1-C2-N11-O12 176° | 1.12
- 5: O1-C2-C3-O4 139°; C2-C3-O4-C5 171°; C3-O4-C5-C6 -173°; O1-C2-N11-O12 -52° | 1.32

O=C(COc1ccccc1)c1ccccc1:

- 1: O1-C2-C3-O4 143°; C2-C3-O4-C5 -66°; C3-O4-C5-C6 -4°; O1-C2-C11-C12 -16° | 0.00
- 2: O1-C2-C3-O4 140°; C2-C3-O4-C5 -68°; C3-O4-C5-C6 -1°; O1-C2-C11-C12 -14° | 0.01
- 3: O1-C2-C3-O4 -142°; C2-C3-O4-C5 66°; C3-O4-C5-C6 -177°; O1-C2-C11-C12 13° | 0.01
- 4: O1-C2-C3-O4 128°; C2-C3-O4-C5 174°; C3-O4-C5-C6 3°; O1-C2-C11-C12 -11° | 1.09
- 5: O1-C2-C3-O4 -131°; C2-C3-O4-C5 -177°; C3-O4-C5-C6 177°; O1-C2-C11-C12 -166° | 1.09

O=C(CS)C(F)(F)F:

- 1: O1-C2-C3-S4 -20°; C2-C3-S4-H11 37°; O1-C2-C5-F6 -127° | 0.00
- 2: O1-C2-C3-S4 87°; C2-C3-S4-H11 75°; O1-C2-C5-F6 104° | 0.53
- 3: O1-C2-C3-S4 1°; C2-C3-S4-H11 180°; O1-C2-C5-F6 0° | 1.00

O=C(CS)c1ccc(F)cc1:

- 1: O1-C2-C3-S4 100°; C2-C3-S4-H14 -58°; O1-C2-C5-C6 -174° | 0.00
- 2: O1-C2-C3-S4 2°; C2-C3-S4-H14 -2°; O1-C2-C5-C6 0° | 0.25
- 3: O1-C2-C3-S4 101°; C2-C3-S4-H14 64°; O1-C2-C5-C6 -8° | 0.79
- 4: O1-C2-C3-S4 0°; C2-C3-S4-H14 180°; O1-C2-C5-C6 -178° | 1.34
- 5: O1-C2-C3-S4 107°; C2-C3-S4-H14 -172°; O1-C2-C5-C6 -180° | 1.96

O=C(C[N+](=O)[O-])Oc1ccccc1:

- 1: O1-C2-C3-N4 4°; C2-C3-N4-O5 87°; O1-C2-O7-C8 0°; C2-O7-C8-C9 121° | 0.00
- 2: O1-C2-C3-N4 2°; C2-C3-N4-O5 86°; O1-C2-O7-C8 0°; C2-O7-C8-C9 113° | 0.03
- 3: O1-C2-C3-N4 -165°; C2-C3-N4-O5 79°; O1-C2-O7-C8 1°; C2-O7-C8-C9 63° | 0.17
- 4: O1-C2-C3-N4 142°; C2-C3-N4-O5 122°; O1-C2-O7-C8 -5°; C2-O7-C8-C9 96° | 0.18
- 5: O1-C2-C3-N4 0°; C2-C3-N4-O5 89°; O1-C2-O7-C8 180°; C2-O7-C8-C9 92° | 3.95